## Conformers, calculated (isolated molecules, atoms numbered as in the SMILES, hydrogens last, ±0.4 kJ/mol)

### O/C=C\COO

| conformer | shape | energy above the lowest (kJ/mol) |
| --- | --- | --- |
| 1 | H7-O1-C2-C3 -17°; C2-C3-C4-O5 87°; C3-C4-O5-O6 -67°; C4-O5-O6-H12 103°; hydrogen bond O1-H···O6 2.06 Å | 0.0 |
| 2 | H7-O1-C2-C3 -13°; C2-C3-C4-O5 46°; C3-C4-O5-O6 -170°; C4-O5-O6-H12 -116°; hydrogen bond O1-H···O5 1.98 Å | 4.7 |
| 3 | H7-O1-C2-C3 -8°; C2-C3-C4-O5 28°; C3-C4-O5-O6 67°; C4-O5-O6-H12 122°; hydrogen bond O1-H···O5 1.94 Å | 4.9 |
| 4 | H7-O1-C2-C3 178°; C2-C3-C4-O5 4°; C3-C4-O5-O6 -73°; C4-O5-O6-H12 94° | 14.8 |

### OOC/C=C/Br

| conformer | shape | energy above the lowest (kJ/mol) |
| --- | --- | --- |
| 1 | H7-O1-O2-C3 99°; O1-O2-C3-C4 -73°; O2-C3-C4-C5 113° | 0.0 |
| 2 | H7-O1-O2-C3 -128°; O1-O2-C3-C4 -67°; O2-C3-C4-C5 123° | 3.0 |
| 3 | H7-O1-O2-C3 -120°; O1-O2-C3-C4 70°; O2-C3-C4-C5 114° | 3.7 |
| 4 | H7-O1-O2-C3 124°; O1-O2-C3-C4 172°; O2-C3-C4-C5 119° | 4.2 |
| 5 | H7-O1-O2-C3 119°; O1-O2-C3-C4 -178°; O2-C3-C4-C5 -116° | 4.8 |

### OOC/C=C\C(F)F

| conformer | shape | energy above the lowest (kJ/mol) |
| --- | --- | --- |
| 1 | H9-O1-O2-C3 103°; O1-O2-C3-C4 -73°; O2-C3-C4-C5 96°; C4-C5-C6-F7 123° | 0.0 |
| 2 | H9-O1-O2-C3 -124°; O1-O2-C3-C4 -69°; O2-C3-C4-C5 -9°; C4-C5-C6-F7 127° | 4.3 |
| 3 | H9-O1-O2-C3 124°; O1-O2-C3-C4 170°; O2-C3-C4-C5 121°; C4-C5-C6-F7 112° | 5.9 |
| 4 | H9-O1-O2-C3 125°; O1-O2-C3-C4 -71°; O2-C3-C4-C5 -120°; C4-C5-C6-F7 128° | 6.7 |

### OOC/C=C/C1CCC1

| conformer | shape | energy above the lowest (kJ/mol) |
| --- | --- | --- |
| 1 | H10-O1-O2-C3 87°; O1-O2-C3-C4 -72°; O2-C3-C4-C5 113°; C4-C5-C6-C7 128° | 0.0 |
| 2 | H10-O1-O2-C3 -118°; O1-O2-C3-C4 -172°; O2-C3-C4-C5 -118°; C4-C5-C6-C7 126° | 3.4 |
| 3 | H10-O1-O2-C3 115°; O1-O2-C3-C4 171°; O2-C3-C4-C5 117°; C4-C5-C6-C7 116° | 4.4 |
| 4 | H10-O1-O2-C3 87°; O1-O2-C3-C4 -72°; O2-C3-C4-C5 113°; C4-C5-C6-C7 -49° | 8.3 |
| 5 | H10-O1-O2-C3 -116°; O1-O2-C3-C4 70°; O2-C3-C4-C5 114°; C4-C5-C6-C7 -51° | 12.6 |

### OOC/C=C\C1CCC1

| conformer | shape | energy above the lowest (kJ/mol) |
| --- | --- | --- |
| 1 | H10-O1-O2-C3 88°; O1-O2-C3-C4 -71°; O2-C3-C4-C5 102°; C4-C5-C6-C7 133° | 0.0 |
| 2 | H10-O1-O2-C3 119°; O1-O2-C3-C4 172°; O2-C3-C4-C5 122°; C4-C5-C6-C7 126° | 5.4 |
| 3 | H10-O1-O2-C3 117°; O1-O2-C3-C4 172°; O2-C3-C4-C5 105°; C4-C5-C6-C7 128° | 5.5 |
| 4 | H10-O1-O2-C3 -118°; O1-O2-C3-C4 177°; O2-C3-C4-C5 109°; C4-C5-C6-C7 -133° | 5.6 |

### OOC/C=C/[C@@H]1CO1

| conformer | shape | energy above the lowest (kJ/mol) |
| --- | --- | --- |
| 1 | H9-O1-O2-C3 -93°; O1-O2-C3-C4 71°; O2-C3-C4-C5 -117°; C4-C5-C6-C7 68° | 0.0 |
| 2 | H9-O1-O2-C3 97°; O1-O2-C3-C4 -72°; O2-C3-C4-C5 118°; C4-C5-C6-C7 72° | 0.9 |
| 3 | H9-O1-O2-C3 -121°; O1-O2-C3-C4 -66°; O2-C3-C4-C5 123°; C4-C5-C6-C7 68° | 2.6 |
| 4 | H9-O1-O2-C3 -114°; O1-O2-C3-C4 177°; O2-C3-C4-C5 116°; C4-C5-C6-C7 69° | 3.7 |
| 5 | H9-O1-O2-C3 116°; O1-O2-C3-C4 176°; O2-C3-C4-C5 -1°; C4-C5-C6-C7 71° | 4.4 |